## Vibrations (computed, isolated molecules, harmonic)

### C[Si](C)(C)[C@@H]1O[C@@H](CSc2ccccc2)CC[C@H]1N, C15H25NOSSi

Vibrational wavenumbers, cm⁻¹: 14, 34, 35, 49, 57, 76, 117, 133, 154, 163, 174, 176, 186, 198, 199, 213, 228, 238, 251, 283, 295, 306, 365, 381, 410, 411, 416, 439, 481, 505, 531, 621, 623, 646, 683, 697, 703, 705, 714, 723, 762, 763, 768, 787, 818, 840, 860, 864, 871, 876, 890, 917, 940, 942, 991, 993, 998, 1008, 1017, 1044, 1045, 1053, 1091, 1110, 1121, 1122, 1144, 1172, 1175, 1195, 1195, 1224, 1259, 1264, 1279, 1280, 1286, 1290, 1304, 1329, 1343, 1354, 1363, 1385, 1389, 1403, 1414, 1455, 1462, 1462, 1465, 1469, 1471, 1473, 1483, 1484, 1498, 1513, 1621, 1631, 1656, 2928, 3014, 3024, 3026, 3026, 3028, 3036, 3050, 3063, 3066, 3085, 3102, 3106, 3108, 3108, 3116, 3117, 3128, 3179, 3186, 3195, 3205, 3212, 3480, 3567
Zero-point energy: 235.1 kcal/mol
Entropy at 298.15 K (vibrations below 60 cm^-1 counted as 60): 638.6 J/(mol K)
Rotational constants (GHz): 0.525, 0.195, 0.170

### C[Si](C)(C)[C@@H]1O[C@H](CSc2ccccc2)CC[C@@H]1N, C15H25NOSSi

Vibrational wavenumbers, cm⁻¹: 20, 39, 45, 65, 69, 79, 115, 142, 149, 163, 168, 175, 181, 191, 205, 211, 226, 233, 246, 270, 309, 328, 346, 365, 402, 410, 417, 478, 481, 531, 594, 624, 631, 680, 685, 694, 697, 703, 710, 722, 746, 752, 761, 793, 829, 830, 841, 862, 865, 874, 879, 907, 926, 935, 958, 978, 997, 1015, 1018, 1046, 1050, 1064, 1076, 1096, 1111, 1117, 1144, 1172, 1180, 1195, 1205, 1237, 1246, 1279, 1280, 1284, 1288, 1292, 1310, 1327, 1334, 1352, 1355, 1384, 1389, 1410, 1415, 1454, 1458, 1462, 1463, 1466, 1472, 1474, 1480, 1486, 1495, 1519, 1622, 1634, 1654, 2935, 2938, 3014, 3023, 3024, 3029, 3036, 3039, 3064, 3066, 3089, 3104, 3106, 3108, 3109, 3113, 3121, 3134, 3174, 3182, 3193, 3207, 3217, 3483, 3571
Zero-point energy: 235.1 kcal/mol
Entropy at 298.15 K (vibrations below 60 cm^-1 counted as 60): 635.2 J/(mol K)
Rotational constants (GHz): 0.393, 0.293, 0.208

### C=C[C@@H](C=O)CCl, C5H7ClO

Vibrational wavenumbers, cm⁻¹: 63, 81, 103, 172, 251, 312, 348, 446, 632, 672, 801, 836, 888, 952, 977, 1014, 1032, 1098, 1155, 1229, 1267, 1300, 1324, 1353, 1412, 1461, 1493, 1689, 1773, 2942, 3039, 3104, 3146, 3154, 3167, 3244
Zero-point energy: 68.5 kcal/mol
Entropy at 298.15 K (vibrations below 60 cm^-1 counted as 60): 376.6 J/(mol K)
Rotational constants (GHz): 2.544, 1.596, 1.037

### O=C(O)[C@@H]1O[C@H]1CCO, C5H8O4

Vibrational wavenumbers, cm⁻¹: 38, 61, 127, 174, 206, 254, 366, 399, 445, 534, 582, 608, 657, 744, 801, 885, 906, 920, 936, 1040, 1069, 1112, 1120, 1157, 1175, 1223, 1250, 1286, 1321, 1384, 1392, 1412, 1448, 1474, 1498, 1526, 1837, 3009, 3042, 3092, 3106, 3144, 3187, 3772, 3798
Zero-point energy: 85.1 kcal/mol
Entropy at 298.15 K (vibrations below 60 cm^-1 counted as 60): 393.8 J/(mol K)
Rotational constants (GHz): 3.976, 0.826, 0.804